## Computed bonds broken and formed (isolated molecules, 298.15 K, bond dissociation enthalpies in kcal/mol, from a machine-learned potential, ±0.5 kcal/mol)

NC(C(=O)O)C(F)(F)F + C (methane) -> CC(=O)C(N)C(F)(F)F + O (water): ΔH 9.0 kcal/mol
  broken: C-O in NC(C(=O)O)C(F)(F)F 109.3, C-H in C (methane) 104.7
  formed: C-C in CC(=O)C(N)C(F)(F)F 86.4, O-H in O (water) 118.6